**Proton affinities, computed (gas phase, 298.15 K, from a machine-learned potential, ±0.6 kcal/mol)**

CC(=O)Nc1ccc(P(=O)(O)O)cc1

| ion formed | atom | proton affinity (kcal/mol) |
| --- | --- | --- |
| CC(=O)Nc1ccc(P(O)(O)=[OH+])cc1 | O | 213.9 |
| CC(=[OH+])Nc1ccc(P(=O)(O)O)cc1 | O | 211.2 |
| CC(=O)Nc1ccc(P(=O)(O)[OH2+])cc1 | O | 182.9 |

C#Cc1ccc2nc(CC)[nH]c2c1

| ion formed | atom | proton affinity (kcal/mol) |
| --- | --- | --- |
| C#Cc1ccc2[nH+]c(CC)[nH]c2c1 | N | 231.1 |